Calculated geometry (isolated molecules, Å, at the energy minimum):

NC(=O)c1cc(OC(=O)[C@@H]2CO[C@@H](C(F)(F)F)N2)c2nscc2c1, C13H10F3N3O4S:

34
NC(=O)c1cc(OC(=O)[C@@H]2CO[C@@H](C(F)(F)F)N2)c2nscc2c1
H 3.247 1.620 -0.358
H 1.128 2.519 -0.612
C -1.846 -1.009 -1.416
C 0.138 0.938 0.404
F 4.354 4.369 1.808
S 1.379 -3.526 1.054
H -0.244 -5.291 0.608
N 1.096 -2.021 0.503
O -4.262 -3.498 -2.531
C -0.019 -4.247 0.463
H -5.478 -1.378 -2.744
H -2.241 -0.138 -1.919
O -0.534 0.677 1.360
H 2.572 0.268 0.588
C -3.850 -2.414 -2.169
H 0.482 2.468 2.159
C -0.656 -0.899 -0.772
H -2.542 -4.319 -0.959
C -2.007 -3.383 -0.886
O 3.139 1.889 1.696
O 0.058 0.287 -0.786
C 2.615 1.350 0.485
C 3.092 4.273 1.392
H 2.397 3.195 3.081
C 2.406 3.051 2.002
H -4.367 -0.448 -1.833
F 2.463 5.395 1.737
C -2.533 -2.264 -1.471
C 1.206 1.996 0.338
C -0.765 -3.283 -0.205
N -4.543 -1.259 -2.395
C -0.074 -2.034 -0.142
N 1.079 2.908 1.468
F 3.110 4.208 0.053

Rotational constants (GHz): 0.448, 0.099, 0.084

NC(=O)c1cc(OC(=O)[C@@H]2CO[C@H](C(F)(F)F)N2)c2nscc2c1, C13H10F3N3O4S:

34
NC(=O)c1cc(OC(=O)[C@@H]2CO[C@H](C(F)(F)F)N2)c2nscc2c1
C 2.584 2.871 0.802
S 3.453 -0.927 1.072
H -0.504 4.735 -0.594
C 1.195 4.870 0.563
C 0.177 2.524 0.632
F -2.194 -4.216 -3.178
H -3.587 -3.920 -0.957
C -1.780 -4.458 -1.929
C 1.613 0.599 0.843
C 3.900 0.692 1.016
C -0.952 -0.458 -0.328
H 4.925 1.019 1.077
C -1.257 -2.702 0.737
H -0.225 -2.830 0.406
O -2.062 -3.816 0.372
N 1.846 -0.713 0.938
H -0.820 2.935 0.574
H 0.009 6.317 -0.184
N 0.035 5.331 0.007
C 2.750 1.463 0.885
H -1.714 -2.023 -1.969
C -2.547 -3.593 -0.934
H -2.759 -1.149 0.566
O -0.370 -0.316 -1.364
F -0.468 -4.215 -1.884
C 0.320 1.176 0.715
H 3.427 3.546 0.842
N -2.406 -2.180 -1.243
H -1.293 -2.601 1.817
C -1.932 -1.551 -0.018
O -0.784 0.341 0.760
O 2.063 5.619 0.965
F -1.968 -5.750 -1.678
C 1.323 3.382 0.670

Rotational constants (GHz): 0.447, 0.103, 0.090